## Conformers, computed (isolated molecules, atoms numbered as in the SMILES, hydrogens last, from a machine-learned potential, ±0.004 eV)

### C/N=C(/Cc1ccc(C)cc1)c1ccc(N)cc1

conformer,shape,ΔE (eV)
1,N2-C3-C4-C5 -111°; C3-C4-C5-C6 -106°; N2-C3-C12-C13 -122°; C14-C15-N16-H33 -26°,0.000
2,N2-C3-C4-C5 -110°; C3-C4-C5-C6 73°; N2-C3-C12-C13 59°; C14-C15-N16-H33 27°,0.000
3,N2-C3-C4-C5 109°; C3-C4-C5-C6 -76°; N2-C3-C12-C13 -65°; C14-C15-N16-H33 26°,0.002
4,N2-C3-C4-C5 -102°; C3-C4-C5-C6 -121°; N2-C3-C12-C13 121°; C14-C15-N16-H33 -26°,0.014

### Cc1ccoc1CS[C@H]1C[C@@H]2CCNC[C@@H]2S1

conformer,shape,ΔE (eV)
1,O5-C6-C7-S8 -109°; C6-C7-S8-C9 67°; C7-S8-C9-C10 -74°; C10 on C11 equatorial; S17 on C16 axial,0.000
2,O5-C6-C7-S8 -69°; C6-C7-S8-C9 -56°; C7-S8-C9-C10 87°; C10 on C11 axial; S17 on C16 equatorial,0.021
3,O5-C6-C7-S8 -103°; C6-C7-S8-C9 50°; C7-S8-C9-C10 159°; C10 on C11 equatorial; S17 on C16 axial,0.030
4,O5-C6-C7-S8 -103°; C6-C7-S8-C9 48°; C7-S8-C9-C10 73°; C10 on C11 equatorial; S17 on C16 axial,0.035
5,O5-C6-C7-S8 -74°; C6-C7-S8-C9 -64°; C7-S8-C9-C10 173°; C10 on C11 equatorial; S17 on C16 axial,0.058

### CN(c1ncncn1)[C@@H]1C[C@@H](O)C1

conformer,shape,ΔE (eV)
1,C1-N2-C3-N4 -15°; C1-N2-C9-C10 144°; C10-C11-O12-H23 -68°,0.000
2,C1-N2-C3-N4 -180°; C1-N2-C9-C10 -127°; C10-C11-O12-H23 169°,0.009
3,C1-N2-C3-N4 -15°; C1-N2-C9-C10 145°; C10-C11-O12-H23 169°,0.015
4,C1-N2-C3-N4 177°; C1-N2-C9-C10 49°; C10-C11-O12-H23 -81°,0.027
5,C1-N2-C3-N4 -1°; C1-N2-C9-C10 -122°; C10-C11-O12-H23 179°,0.044

### CS[C@]1(C(F)(F)F)CC[C@H]2C[C@H](C(C)C)[C@H]2C[C@@H](S(N)(=O)=O)C1

conformer,shape,ΔE (eV)
1,C1-S2-C3-C4 -64°; S2-C3-C4-F5 -172°; C11-C12-C13-C14 -169°; C17-C18-S19-N20 61°; C18-S19-N20-H46 121°,0.000
2,C1-S2-C3-C4 -65°; S2-C3-C4-F5 -53°; C11-C12-C13-C14 -52°; C17-C18-S19-N20 62°; C18-S19-N20-H46 122°,0.034
3,C1-S2-C3-C4 -56°; S2-C3-C4-F5 -50°; C11-C12-C13-C14 -170°; C17-C18-S19-N20 -176°; C18-S19-N20-H46 104°,0.048
4,C1-S2-C3-C4 81°; S2-C3-C4-F5 -61°; C11-C12-C13-C14 -170°; C17-C18-S19-N20 63°; C18-S19-N20-H46 119°,0.076
5,C1-S2-C3-C4 78°; S2-C3-C4-F5 -179°; C11-C12-C13-C14 69°; C17-C18-S19-N20 -173°; C18-S19-N20-H46 -124°,0.112

### CS[C@]1(C(F)(F)F)CC[C@@H]2C[C@H](C(C)C)[C@H]2C[C@H](S(N)(=O)=O)C1

conformer,shape,ΔE (eV)
1,C1-S2-C3-C4 -78°; S2-C3-C4-F5 -56°; C11-C12-C13-C14 66°; C17-C18-S19-N20 178°; C18-S19-N20-H46 129°,0.000
2,C1-S2-C3-C4 77°; S2-C3-C4-F5 -62°; C11-C12-C13-C14 67°; C17-C18-S19-N20 -64°; C18-S19-N20-H46 -121°,0.006
3,C1-S2-C3-C4 77°; S2-C3-C4-F5 60°; C11-C12-C13-C14 68°; C17-C18-S19-N20 177°; C18-S19-N20-H46 -106°,0.048
4,C1-S2-C3-C4 -78°; S2-C3-C4-F5 -175°; C11-C12-C13-C14 179°; C17-C18-S19-N20 179°; C18-S19-N20-H46 -102°,0.060
5,C1-S2-C3-C4 77°; S2-C3-C4-F5 59°; C11-C12-C13-C14 -53°; C17-C18-S19-N20 -65°; C18-S19-N20-H46 114°,0.068

### CS[C@]1(C(F)(F)F)CC[C@@H]2C[C@H](C(C)C)[C@H]2C[C@@H](S(N)(=O)=O)C1

conformer,shape,ΔE (eV)
1,C1-S2-C3-C4 -65°; S2-C3-C4-F5 -60°; C11-C12-C13-C14 -169°; C17-C18-S19-N20 62°; C18-S19-N20-H46 123°,0.000
2,C1-S2-C3-C4 -65°; S2-C3-C4-F5 61°; C11-C12-C13-C14 66°; C17-C18-S19-N20 -65°; C18-S19-N20-H46 -114°,0.059
3,C1-S2-C3-C4 77°; S2-C3-C4-F5 173°; C11-C12-C13-C14 -170°; C17-C18-S19-N20 62°; C18-S19-N20-H46 -112°,0.080
4,C1-S2-C3-C4 -59°; S2-C3-C4-F5 67°; C11-C12-C13-C14 68°; C17-C18-S19-N20 -61°; C18-S19-N20-H46 -119°,0.094
5,C1-S2-C3-C4 78°; S2-C3-C4-F5 53°; C11-C12-C13-C14 66°; C17-C18-S19-N20 -176°; C18-S19-N20-H46 61°,0.120